## Calculated bond dissociation enthalpy by substituent (gas phase, 298.15 K, ±0.6 kcal/mol)

{"substituent": "dimethylamino", "molecule": "CCc1ccc2ccc(N(C)C)nc2c1", "product": "CCc1ccc2c[c]c(N(C)C)nc2c1 + [H]", "bond_dissociation_enthalpy_kcal_per_mol": 110.5}
{"substituent": "phenyl", "molecule": "CCc1ccc2ccc(-c3ccccc3)nc2c1", "product": "CCc1ccc2c[c]c(-c3ccccc3)nc2c1 + [H]", "bond_dissociation_enthalpy_kcal_per_mol": 111.6}
{"substituent": "tert-butyl", "molecule": "CCc1ccc2ccc(C(C)(C)C)nc2c1", "product": "CCc1ccc2c[c]c(C(C)(C)C)nc2c1 + [H]", "bond_dissociation_enthalpy_kcal_per_mol": 111.6}
{"substituent": "methyl", "molecule": "CCc1ccc2ccc(C)nc2c1", "product": "CCc1ccc2c[c]c(C)nc2c1 + [H]", "bond_dissociation_enthalpy_kcal_per_mol": 112.7}
{"substituent": "ethyl", "molecule": "CCc1ccc2ccc(CC)nc2c1", "product": "CCc1ccc2c[c]c(CC)nc2c1 + [H]", "bond_dissociation_enthalpy_kcal_per_mol": 112.7}
{"substituent": "amino", "molecule": "CCc1ccc2ccc(N)nc2c1", "product": "CCc1ccc2c[c]c(N)nc2c1 + [H]", "bond_dissociation_enthalpy_kcal_per_mol": 112.7}
{"substituent": "aminomethyl", "molecule": "CCc1ccc2ccc(CN)nc2c1", "product": "CCc1ccc2c[c]c(CN)nc2c1 + [H]", "bond_dissociation_enthalpy_kcal_per_mol": 112.8}
{"substituent": "cyclopropyl", "molecule": "CCc1ccc2ccc(C3CC3)nc2c1", "product": "CCc1ccc2c[c]c(C3CC3)nc2c1 + [H]", "bond_dissociation_enthalpy_kcal_per_mol": 113.0}
{"substituent": "H", "molecule": "CCc1ccc2cccnc2c1", "product": "CCc1ccc2c[c]cnc2c1 + [H]", "bond_dissociation_enthalpy_kcal_per_mol": 113.4}
{"substituent": "hydroxymethyl", "molecule": "CCc1ccc2ccc(CO)nc2c1", "product": "CCc1ccc2c[c]c(CO)nc2c1 + [H]", "bond_dissociation_enthalpy_kcal_per_mol": 113.5}
{"substituent": "ethynyl", "molecule": "C#Cc1ccc2ccc(CC)cc2n1", "product": "C#Cc1[c]cc2ccc(CC)cc2n1 + [H]", "bond_dissociation_enthalpy_kcal_per_mol": 114.0}
{"substituent": "acetamido", "molecule": "CCc1ccc2ccc(NC(C)=O)nc2c1", "product": "CCc1ccc2c[c]c(NC(C)=O)nc2c1 + [H]", "bond_dissociation_enthalpy_kcal_per_mol": 114.0}
{"substituent": "trifluoromethyl", "molecule": "CCc1ccc2ccc(C(F)(F)F)nc2c1", "product": "CCc1ccc2c[c]c(C(F)(F)F)nc2c1 + [H]", "bond_dissociation_enthalpy_kcal_per_mol": 114.5}
{"substituent": "methoxy", "molecule": "CCc1ccc2ccc(OC)nc2c1", "product": "CCc1ccc2c[c]c(OC)nc2c1 + [H]", "bond_dissociation_enthalpy_kcal_per_mol": 114.6}
{"substituent": "cyano", "molecule": "CCc1ccc2ccc(C#N)nc2c1", "product": "CCc1ccc2c[c]c(C#N)nc2c1 + [H]", "bond_dissociation_enthalpy_kcal_per_mol": 114.8}
{"substituent": "methoxycarbonyl", "molecule": "CCc1ccc2ccc(C(=O)OC)nc2c1", "product": "CCc1ccc2c[c]c(C(=O)OC)nc2c1 + [H]", "bond_dissociation_enthalpy_kcal_per_mol": 115.0}
{"substituent": "fluoro", "molecule": "CCc1ccc2ccc(F)nc2c1", "product": "CCc1ccc2c[c]c(F)nc2c1 + [H]", "bond_dissociation_enthalpy_kcal_per_mol": 115.1}
{"substituent": "formyl", "molecule": "CCc1ccc2ccc(C=O)nc2c1", "product": "CCc1ccc2c[c]c(C=O)nc2c1 + [H]", "bond_dissociation_enthalpy_kcal_per_mol": 115.3}
{"substituent": "carbamoyl", "molecule": "CCc1ccc2ccc(C(N)=O)nc2c1", "product": "CCc1ccc2c[c]c(C(N)=O)nc2c1 + [H]", "bond_dissociation_enthalpy_kcal_per_mol": 115.7}
{"substituent": "methylsulfonyl", "molecule": "CCc1ccc2ccc(S(C)(=O)=O)nc2c1", "product": "CCc1ccc2c[c]c(S(C)(=O)=O)nc2c1 + [H]", "bond_dissociation_enthalpy_kcal_per_mol": 115.9}

{"substituent": "benzyl", "molecule": "C#CCNC(=O)CCc1ccccc1", "product": "C#CC[N]C(=O)CCc1ccccc1 + [H]", "bond_dissociation_enthalpy_kcal_per_mol": 108.2}
{"substituent": "acetoxy", "molecule": "C#CCNC(=O)COC(C)=O", "product": "C#CC[N]C(=O)COC(C)=O + [H]", "bond_dissociation_enthalpy_kcal_per_mol": 108.8}
{"substituent": "4-aminophenyl", "molecule": "C#CCNC(=O)Cc1ccc(N)cc1", "product": "C#CC[N]C(=O)Cc1ccc(N)cc1 + [H]", "bond_dissociation_enthalpy_kcal_per_mol": 108.8}
{"substituent": "4-cyanophenyl", "molecule": "C#CCNC(=O)Cc1ccc(C#N)cc1", "product": "C#CC[N]C(=O)Cc1ccc(C#N)cc1 + [H]", "bond_dissociation_enthalpy_kcal_per_mol": 108.9}
{"substituent": "hydroxy", "molecule": "C#CCNC(=O)CO", "product": "C#CC[N]C(=O)CO + [H]", "bond_dissociation_enthalpy_kcal_per_mol": 108.9}
{"substituent": "cyclopropyl", "molecule": "C#CCNC(=O)CC1CC1", "product": "C#CC[N]C(=O)CC1CC1 + [H]", "bond_dissociation_enthalpy_kcal_per_mol": 109.1}
{"substituent": "acetyl", "molecule": "C#CCNC(=O)CC(C)=O", "product": "C#CC[N]C(=O)CC(C)=O + [H]", "bond_dissociation_enthalpy_kcal_per_mol": 109.1}
{"substituent": "aminomethyl", "molecule": "C#CCNC(=O)CCN", "product": "C#CC[N]C(=O)CCN + [H]", "bond_dissociation_enthalpy_kcal_per_mol": 109.4}
{"substituent": "mercapto", "molecule": "C#CCNC(=O)CS", "product": "C#CC[N]C(=O)CS + [H]", "bond_dissociation_enthalpy_kcal_per_mol": 109.4}
{"substituent": "methoxycarbonyl", "molecule": "C#CCNC(=O)CC(=O)OC", "product": "C#CC[N]C(=O)CC(=O)OC + [H]", "bond_dissociation_enthalpy_kcal_per_mol": 109.5}
{"substituent": "methylthio", "molecule": "C#CCNC(=O)CSC", "product": "C#CC[N]C(=O)CSC + [H]", "bond_dissociation_enthalpy_kcal_per_mol": 109.6}
{"substituent": "amino", "molecule": "C#CCNC(=O)CN", "product": "C#CC[N]C(=O)CN + [H]", "bond_dissociation_enthalpy_kcal_per_mol": 109.7}
{"substituent": "nitro", "molecule": "C#CCNC(=O)C[N+](=O)[O-]", "product": "C#CC[N]C(=O)C[N+](=O)[O-] + [H]", "bond_dissociation_enthalpy_kcal_per_mol": 109.9}
{"substituent": "bromo", "molecule": "C#CCNC(=O)CBr", "product": "C#CC[N]C(=O)CBr + [H]", "bond_dissociation_enthalpy_kcal_per_mol": 110.2}
{"substituent": "acetamido", "molecule": "C#CCNC(=O)CNC(C)=O", "product": "C#CC[N]C(=O)CNC(C)=O + [H]", "bond_dissociation_enthalpy_kcal_per_mol": 110.3}
{"substituent": "methylsulfonyl", "molecule": "C#CCNC(=O)CS(C)(=O)=O", "product": "C#CC[N]C(=O)CS(C)(=O)=O + [H]", "bond_dissociation_enthalpy_kcal_per_mol": 110.4}
{"substituent": "carbamoyl", "molecule": "C#CCNC(=O)CC(N)=O", "product": "C#CC[N]C(=O)CC(N)=O + [H]", "bond_dissociation_enthalpy_kcal_per_mol": 110.6}
{"substituent": "carboxy", "molecule": "C#CCNC(=O)CC(=O)O", "product": "C#CC[N]C(=O)CC(=O)O + [H]", "bond_dissociation_enthalpy_kcal_per_mol": 111.7}
{"substituent": "dimethylamino", "molecule": "C#CCNC(=O)CN(C)C", "product": "C#CC[N]C(=O)CN(C)C + [H]", "bond_dissociation_enthalpy_kcal_per_mol": 111.9}
{"substituent": "fluoro", "molecule": "C#CCNC(=O)CF", "product": "C#CC[N]C(=O)CF + [H]", "bond_dissociation_enthalpy_kcal_per_mol": 112.6}

{"substituent": "4-cyanophenyl", "molecule": "N#Cc1ccc(C(N)(O)CC(N)=O)cc1", "product": "N#Cc1ccc([C](O)CC(N)=O)cc1 + [NH2]", "bond_dissociation_enthalpy_kcal_per_mol": 75.8}
{"substituent": "4-methylphenyl", "molecule": "Cc1ccc(C(N)(O)CC(N)=O)cc1", "product": "Cc1ccc([C](O)CC(N)=O)cc1 + [NH2]", "bond_dissociation_enthalpy_kcal_per_mol": 77.7}
{"substituent": "4-fluorophenyl", "molecule": "NC(=O)CC(N)(O)c1ccc(F)cc1", "product": "NC(=O)C[C](O)c1ccc(F)cc1 + [NH2]", "bond_dissociation_enthalpy_kcal_per_mol": 78.2}
{"substituent": "4-methoxyphenyl", "molecule": "COc1ccc(C(N)(O)CC(N)=O)cc1", "product": "COc1ccc([C](O)CC(N)=O)cc1 + [NH2]", "bond_dissociation_enthalpy_kcal_per_mol": 78.5}
{"substituent": "H", "molecule": "NC(=O)CC(N)O", "product": "NC(=O)C[CH]O + [NH2]", "bond_dissociation_enthalpy_kcal_per_mol": 88.2}
{"substituent": "acetoxy", "molecule": "CC(=O)OC(N)(O)CC(N)=O", "product": "CC(=O)O[C](O)CC(N)=O + [NH2]", "bond_dissociation_enthalpy_kcal_per_mol": 91.3}